Tautomers, calculated (isolated molecules, 298.15 K, ±0.3 to 0.7 kcal/mol):

tautomer A	tautomer B	ΔH (A to B) (kcal/mol)	ΔG (A to B) (kcal/mol)	B at equilibrium (%)
CC(=O)Oc1oc(C(C)(C)C)cc1C(C)(C)C	C=C(O)Oc1oc(C(C)(C)C)cc1C(C)(C)C	24.4	24.8	<1
NC(C(=O)O)c1cccs1	NC(=C(O)O)c1cccs1	14.9	15.5	<1
NC(C(=O)O)c1cccs1	N=C(c1cccs1)C(O)O	15.2	15.4	<1
CC(C=O)C=O	CC(C=O)=CO	-4.6	-3.2	>99
CN=C(CC(C)=O)OC	C=C(O)C=C(NC)OC	18.0	19.8	<1
CN=C(CC(C)=O)OC	CN=C(C=C(C)O)OC	2.2	3.4	<1
CN=C(CC(C)=O)OC	C=C(O)CC(=NC)OC	10.8	11.8	<1
CN=C(CC(C)=O)OC	CNC(=CC(C)=O)OC	-4.2	-3.7	>99
CC(=O)C1CCCC(N)C1	CC(O)=C1CCCC(N)C1	11.5	11.3	<1
CC(=O)C1CCCC(N)C1	C=C(O)C1CCCC(N)C1	11.8	12.4	<1
CC(C)c1cccc2cc(C(=O)O)[nH]c12	CC(C)c1cccc2c1=NC(C(=O)O)C=2	31.5	31.4	<1
CC(C)c1cccc2cc(C(=O)O)[nH]c12	CC(C)c1cccc2c1=NC(=C(O)O)C=2	31.7	32.0	<1
CC(=O)Nc1cc(Br)c2c(c1)OC(B(O)O)C2	CC(O)=Nc1cc(Br)c2c(c1)OC(B(O)O)C2	9.8	10.3	<1
CC(=O)Nc1cc(Br)c2c(c1)OC(B(O)O)C2	C=C(O)Nc1cc(Br)c2c(c1)OC(B(O)O)C2	27.7	28.4	<1
NC(Br)C(=O)OCCl	NC(Br)=C(O)OCCl	26.6	26.4	<1
NC(Br)C(=O)OCCl	N=C(Br)C(O)OCCl	17.4	17.7	<1